# Molecules in contact (computed, gas phase, best geometry found, against the relaxed molecules far apart, ±0.1 kcal/mol)

pair: energy gained on contact (kcal/mol)
O=C/C=C/C=O with ethane (CC): 1.7
[SiH3]c1ccc[nH]1 with ethane (CC): 2.9
FCCC(Cl)Cl with fluoromethane (CF): 3.3
C=CC(C)=C=O with methanethiol (CS): 3.6
O=C(Cl)C1CC1 with methanethiol (CS): 3.8
COCCP with methanol (CO): 6.1
CS/C(C)=N/O with ethanol (CCO): 6.5
FCCC=S with N-methylacetamide (CNC(C)=O): 6.5
N#CC[C@@H]1C=N1 with hydrogen cyanide (C#N): 6.6
OC[C@@H](O)Br with formaldehyde (C=O): 6.7
formate (O=C[O-]) with chlorobenzene (Clc1ccccc1): 14.3
bromide ([Br-]) with aniline (Nc1ccccc1): 15.0